## Computed acidities (gas phase, 298.15 K, machine-learned potential, ±0.03 eV)

### C#CCC(=O)C=CC(O)c1ccc(C)cc1

ion formed: atom | deprotonation enthalpy (eV)
C#C[CH-]C(=O)C=CC(O)c1ccc(C)cc1: C | 14.502
C#CCC(=O)C=CC([O-])c1ccc(C)cc1: O | 15.452
[C-]#CCC(=O)C=CC(O)c1ccc(C)cc1: C | 15.790

### CN(C)c1nc(CS)nn1C#CNO

CN(C)c1nc(CS)nn1C#C[N-]O: N | 14.398
CN(C)c1nc(CS)nn1C#CN[O-]: O | 14.963
CN(C)c1nc(C[S-])nn1C#CNO: S | 15.248

### CNC(=O)c1cccc(C(C)(C)C)c1

C[N-]C(=O)c1cccc(C(C)(C)C)c1: N | 15.341

### NC(=O)c1cccc(Cl)c1Cc1ccccc1

[NH-]C(=O)c1cccc(Cl)c1Cc1ccccc1: N | 15.094

### CSCC(CO)CO

CSCC(C[O-])CO: O | 15.318

### CP(C)N(N)c1cc(S(N)(=O)=O)c2ccccc2c1

CP(C)N(N)c1cc(S([NH-])(=O)=O)c2ccccc2c1: N | 14.684
CP(C)N([NH-])c1cc(S(N)(=O)=O)c2ccccc2c1: N | 15.700

### Nc1ccc(S)o1

Nc1ccc([S-])o1: S | 14.774
[NH-]c1ccc(S)o1: N | 15.445

### COC(=O)c1ccc(OC(C)=O)cc1C

[CH2-]C(=O)Oc1ccc(C(=O)OC)c(C)c1: C | 15.451

### CC(=O)Oc1cccc(C=CCC=O)c1

CC(=O)Oc1cccc(C=C[CH-]C=O)c1: C | 14.693
[CH2-]C(=O)Oc1cccc(C=CCC=O)c1: C | 15.441